Electron affinities of radicals, calculated (gas phase, 298.15 K, from a machine-learned potential, ±0.02 eV)

| radical | anion | electron affinity (eV) |
| --- | --- | --- |
| [CH2]C(=O)OCN=CCC(=O)O | [CH2-]C(=O)OCN=CCC(=O)O | 2.570 |
| CC(=O)OCN=C[CH]C(=O)O | CC(=O)OCN=C[CH-]C(=O)O | 2.925 |
| CC(=O)OCN=CCC([O])=O | CC(=O)OCN=CCC(=O)[O-] | 3.788 |